# Calculated reaction thermochemistry (isolated molecules, 298.15 K, ±0.8 kcal/mol)

reaction: reaction enthalpy (kcal/mol)
CC(=O)CC=CC(=O)CC(F)(F)F + Cl (hydrogen chloride) -> CC(=O)CC(Cl)CC(=O)CC(F)(F)F: -14.5
CC(=O)CC=CC(=O)CCN + BrBr (bromine) -> CC(=O)CC(Br)C(Br)C(=O)CCN: -24.6
CC(=O)CC=CC(=O)CCc1ccccc1 + ClCl (chlorine) -> CC(=O)CC=CC(=O)C(Cl)Cc1ccccc1 + Cl (hydrogen chloride): -27.9